**Calculated geometry and vibrations (gas phase, Å, at the energy minimum)**

CCO[C@@H]1CC[C@@H]2C[C@H](OC)N[C@H]2C1, C11H21NO2:

35
CCO[C@@H]1CC[C@@H]2C[C@H](OC)N[C@H]2C1
C -1.0163 0.3102 1.7636
C -1.6828 0.7926 -0.6514
C 0.4018 0.8051 1.4836
H -2.2727 -1.4573 3.1790
C 0.3820 1.2188 -2.2329
H 4.1236 -0.3367 -1.4470
H -2.4106 1.3181 -1.2722
C -2.1107 -1.7700 2.1400
N 1.9653 1.1618 -0.4693
H 2.7895 0.6985 -0.1105
C 0.7112 0.5925 0.0186
H 4.2042 0.5397 -2.9904
H -3.0356 0.5634 1.0347
H 0.6397 -0.4805 -0.2019
H 1.0960 0.2651 2.1293
H -0.2578 2.3794 -0.5468
H -2.7071 -3.8089 2.4505
H 3.9530 -1.2200 -2.9696
H -0.9710 -3.5201 2.6382
H -1.2860 0.5450 2.8013
H 2.4966 1.8858 -2.3610
H 0.4731 1.8700 1.7174
H 0.1674 2.0601 -2.8883
O -0.9805 -1.1042 1.6159
C -0.2813 1.3302 -0.8626
C -2.0413 0.9599 0.8280
O 2.3188 -0.1456 -2.4750
H 0.0776 0.3024 -2.7393
H -3.0111 -1.5126 1.5733
H -2.0772 2.0261 1.0697
C -1.8541 -3.2558 2.0602
C 1.8849 1.0930 -1.9208
C 3.7200 -0.2880 -2.4632
H -1.6907 -3.5535 1.0262
H -1.7178 -0.2643 -0.9275

Frequencies (harmonic, cm-1): 34, 36, 56, 98, 115, 134, 199, 208, 242, 262, 272, 314, 328, 351, 369, 425, 452, 510, 522, 540, 567, 686, 700, 788, 821, 823, 846, 853, 892, 902, 954, 955, 973, 980, 1021, 1062, 1079, 1103, 1109, 1124, 1128, 1136, 1150, 1155, 1165, 1184, 1186, 1188, 1199, 1232, 1240, 1267, 1288, 1307, 1313, 1324, 1336, 1349, 1370, 1372, 1387, 1387, 1394, 1407, 1412, 1423, 1440, 1456, 1478, 1483, 1490, 1492, 1494, 1499, 1505, 1508, 1515, 1533, 2981, 2985, 2987, 2993, 3010, 3024, 3024, 3032, 3034, 3041, 3048, 3049, 3065, 3080, 3087, 3091, 3121, 3129, 3134, 3138, 3543
Zero-point energy: 834.3 kJ/mol
Entropy at 298.15 K (vibrations below 60 cm^-1 counted as 60): 495.9 J/(mol K)
Rotational constants (GHz): 1.155, 0.377, 0.338

CCO[C@@H]1CC[C@@H]2C[C@@]2(/C=C/c2cccc(N)c2)[C@@H]1F, C17H22FNO:

42
CCO[C@@H]1CC[C@@H]2C[C@@]2(/C=C/c2cccc(N)c2)[C@@H]1F
H 1.0895 2.3150 -2.2552
C -0.0259 2.1137 -0.3805
H -1.9696 -1.3037 4.2042
H 3.7798 -0.9207 -1.5124
C 1.4356 0.1351 -0.8835
H 0.7807 3.9277 -1.4753
H 5.4325 -2.6591 -1.4967
C -0.9879 2.6532 -1.4386
C 0.3016 0.6617 -0.4051
H -1.7360 0.6634 -1.8455
H 0.5237 -4.3766 -0.2015
O -1.9497 0.5047 1.4247
C -0.6891 2.5588 0.8877
H -3.1023 0.6340 3.1266
C -2.0835 1.8408 0.9726
H -1.3768 0.9696 3.3569
C 3.0637 -1.6798 -1.2184
C 3.4574 -3.0189 -1.2047
C 0.8507 -2.2839 -0.4934
C -2.0900 0.3364 2.8292
C 1.2380 -3.6149 -0.4829
H 2.8166 -5.0347 -0.8295
C -2.8943 1.8172 -0.3555
N 4.7426 -3.3811 -1.6208
H -0.4146 0.0094 0.0720
H -0.8303 -1.3983 2.8549
H -3.4380 2.7633 -0.4180
H 2.1973 0.7851 -1.3013
C -1.8439 -1.1198 3.1381
F 0.0276 2.2656 2.0457
H -2.7562 1.9385 -2.5179
C 0.4869 2.8918 -1.5718
H -2.6832 2.3886 1.7078
H -0.8407 3.6391 0.8822
H -1.4333 3.5834 -1.0918
H -0.1615 -2.0176 -0.2253
C 1.7715 -1.2945 -0.8612
C 2.5301 -3.9911 -0.8341
H 5.0634 -4.2563 -1.2416
H -2.5433 -1.7499 2.5914
H -3.6379 1.0284 -0.2447
C -2.1011 1.6765 -1.6867

Frequencies (harmonic, cm-1): 14, 33, 40, 50, 65, 92, 111, 145, 176, 219, 222, 228, 254, 265, 269, 274, 306, 314, 343, 354, 431, 441, 447, 451, 472, 501, 533, 553, 587, 610, 628, 655, 690, 699, 775, 780, 792, 810, 825, 828, 846, 859, 882, 892, 904, 924, 939, 962, 979, 982, 1003, 1010, 1012, 1026, 1053, 1068, 1092, 1092, 1097, 1123, 1136, 1143, 1161, 1187, 1189, 1190, 1197, 1208, 1233, 1276, 1287, 1306, 1310, 1326, 1329, 1338, 1342, 1350, 1359, 1368, 1377, 1383, 1409, 1414, 1447, 1460, 1478, 1489, 1492, 1499, 1510, 1511, 1535, 1536, 1637, 1652, 1667, 1698, 2993, 3003, 3036, 3045, 3056, 3062, 3080, 3082, 3097, 3116, 3127, 3130, 3142, 3146, 3157, 3172, 3187, 3201, 3215, 3239, 3565, 3667
Zero-point energy: 944.9 kJ/mol
Entropy at 298.15 K (vibrations below 60 cm^-1 counted as 60): 589.0 J/(mol K)
Rotational constants (GHz): 0.529, 0.193, 0.164

CCO[C@@H]1CC[C@H]2C[C@@]2(/C=C\c2cccc(N)c2)[C@@H]1F, C17H22FNO:

42
CCO[C@@H]1CC[C@H]2C[C@@]2(/C=C\c2cccc(N)c2)[C@@H]1F
C -2.5116 2.4646 -2.1495
H 1.1480 0.1103 1.2909
C -2.4234 0.3573 -0.9760
C -2.7351 1.0937 -2.1225
C -2.6187 -1.1019 -0.9901
C 0.4768 -1.0589 -0.3184
F 1.0092 -1.8968 -1.3059
H 1.6601 -3.7665 2.1522
H -2.7417 3.0296 -3.0419
C 1.4014 -3.1304 1.3042
C -0.0976 -2.9539 1.2405
C 2.1692 -1.8072 1.4276
C -1.9306 1.0285 0.1449
H -1.7448 -1.8966 2.2865
H 4.1624 1.2590 -1.7767
H 1.7192 -3.6513 0.4010
H -1.7115 0.4721 1.0468
C -1.9920 3.1214 -1.0420
H 2.2285 -1.5126 2.4757
C -0.7414 -1.7773 1.9041
C 2.3350 1.2227 -0.6580
H -1.3379 4.0249 1.2846
H -0.1215 -1.0959 2.4684
C -1.7057 2.4037 0.1210
N -1.1329 3.0409 1.2277
O 2.6677 -0.0218 -0.0643
H -3.1321 0.5873 -2.9916
C 1.5943 -0.6348 0.6177
C -1.8660 -2.0404 -0.3944
H 0.0748 -0.1973 -0.8456
H 1.6881 1.0716 -1.5273
H -1.3225 2.5838 2.1045
H -2.1739 -3.0725 -0.5225
H -3.4512 -1.4475 -1.5924
H 3.1917 -1.9533 1.0847
H 4.2563 2.0743 -0.2126
C -0.6151 -1.8257 0.3873
H 3.4084 2.8439 -1.5626
C 3.6209 1.8925 -1.0770
H 1.7850 1.8403 0.0628
H -1.8127 4.1884 -1.0728
H -0.6770 -3.8682 1.2112

Frequencies (harmonic, cm-1): 18, 27, 46, 55, 66, 83, 120, 145, 175, 197, 216, 228, 236, 243, 264, 269, 280, 333, 359, 382, 411, 422, 442, 488, 500, 520, 539, 550, 572, 614, 662, 700, 708, 734, 749, 766, 776, 805, 822, 830, 848, 890, 891, 904, 917, 923, 950, 960, 980, 985, 993, 1005, 1014, 1028, 1054, 1060, 1093, 1102, 1109, 1114, 1134, 1147, 1159, 1172, 1183, 1185, 1196, 1222, 1249, 1260, 1265, 1298, 1312, 1324, 1342, 1350, 1353, 1359, 1366, 1379, 1400, 1403, 1416, 1422, 1448, 1451, 1492, 1493, 1494, 1502, 1509, 1511, 1530, 1531, 1632, 1653, 1667, 1678, 2970, 2988, 3034, 3046, 3049, 3056, 3090, 3115, 3118, 3129, 3135, 3138, 3140, 3152, 3160, 3173, 3185, 3186, 3201, 3228, 3560, 3661
Zero-point energy: 946.1 kJ/mol
Entropy at 298.15 K (vibrations below 60 cm^-1 counted as 60): 587.9 J/(mol K)
Rotational constants (GHz): 0.434, 0.290, 0.220

CCO[C@@H]1CC[C@H]2CC[C@@H](C(=O)c3cccc4ccccc34)O[C@H]21, C21H24O3:

48
CCO[C@@H]1CC[C@H]2CC[C@@H](C(=O)c3cccc4ccccc34)O[C@H]21
C -2.2500 -3.2601 1.2145
O 2.0574 0.7003 2.1616
H 0.1738 3.8707 -1.2447
C -1.4826 -2.1320 -2.7704
H 2.0243 3.1930 0.0658
C 3.2847 0.8737 0.1045
H 3.9048 0.0040 -0.1010
H -2.2329 -4.3119 1.4687
C -0.7418 1.2682 -1.5927
C -2.5438 -2.3185 2.1646
H 2.6223 0.9999 -1.9576
H -1.4048 1.8864 -0.9644
H 0.2075 1.8305 0.8420
C 1.1919 0.3618 4.3437
C -2.3094 -0.5589 0.5252
C 0.0086 2.1805 -2.5476
H 1.0859 -1.0338 2.6980
H -1.2805 -4.2444 -3.1661
H 0.6376 1.5608 -3.1894
H 3.7037 2.3162 -1.4985
H 1.4960 3.7445 -2.3886
O 0.1597 0.5527 -0.7776
C 1.6796 2.4561 -0.6662
C 1.9543 0.4972 0.7675
H 0.0432 0.3748 2.5204
C -1.7050 -3.8598 -1.1131
C 1.0248 0.0458 2.8782
H -2.3585 0.4903 0.2742
H 1.6788 -0.5433 0.5657
C -1.6163 0.2581 -2.3298
H 1.1054 1.4332 4.5150
C 2.9018 1.6704 -1.1432
H 0.4262 -0.1467 4.9283
C -1.9797 -1.5065 -0.4770
H -1.6956 -4.9024 -0.8232
C -1.4742 -3.4946 -2.4125
H 3.8239 1.5144 0.8037
C 0.8931 1.3952 0.1051
C -1.7018 -1.1516 -1.8302
H -1.2993 -1.8384 -3.7947
H 2.1694 0.0360 4.6937
C -2.5839 -0.9530 1.8092
C 0.8474 3.1608 -1.7332
H -2.7578 -2.6171 3.1810
H -2.8378 -0.2127 2.5553
O -2.1759 0.5894 -3.3536
C -1.9746 -2.8822 -0.1239
H -0.7000 2.7031 -3.1871

Frequencies (harmonic, cm-1): 15, 29, 36, 46, 55, 90, 107, 119, 151, 163, 172, 191, 206, 232, 247, 263, 284, 302, 333, 348, 387, 406, 420, 455, 462, 470, 476, 511, 528, 542, 570, 583, 623, 635, 651, 688, 708, 740, 768, 795, 805, 817, 819, 841, 865, 877, 883, 889, 908, 912, 925, 937, 947, 970, 976, 991, 997, 1002, 1024, 1037, 1040, 1049, 1073, 1086, 1089, 1126, 1128, 1139, 1151, 1162, 1164, 1169, 1180, 1187, 1200, 1208, 1215, 1228, 1234, 1243, 1264, 1291, 1300, 1309, 1312, 1316, 1328, 1329, 1345, 1364, 1371, 1373, 1379, 1386, 1397, 1405, 1407, 1412, 1427, 1448, 1472, 1486, 1492, 1492, 1496, 1497, 1506, 1508, 1530, 1552, 1624, 1634, 1671, 1742, 2934, 2991, 2999, 3016, 3019, 3028, 3033, 3047, 3050, 3055, 3058, 3076, 3104, 3119, 3121, 3126, 3133, 3175, 3177, 3184, 3192, 3201, 3206, 3211
Zero-point energy: 1073.2 kJ/mol
Entropy at 298.15 K (vibrations below 60 cm^-1 counted as 60): 620.1 J/(mol K)
Rotational constants (GHz): 0.297, 0.222, 0.154